Conformers of CC(C)/C=C/[C@@]1(C(N)=O)C[C@H](P(C)C)CCN1 (calculated, isolated molecules, atoms numbered as in the SMILES, hydrogens last, ±0.4 kJ/mol)

conformer  shape                                                                                                                                                     ΔE (kJ/mol)
1          C1-C2-C4-C5 -119°; C4-C5-C6-C7 99°; C5-C6-C7-N8 -95°; C6-C7-N8-H27 10°; C10-C11-P12-C13 -75°; C5 on C6 axial; C7 on C6 equatorial; P12 on C11 equatorial  0.00
2          C1-C2-C4-C5 121°; C4-C5-C6-C7 -102°; C5-C6-C7-N8 30°; C6-C7-N8-H27 -13°; C10-C11-P12-C13 58°; C5 on C6 axial; C7 on C6 equatorial; P12 on C11 equatorial  0.13
3          C1-C2-C4-C5 2°; C4-C5-C6-C7 -103°; C5-C6-C7-N8 31°; C6-C7-N8-H27 178°; C10-C11-P12-C13 -76°; C5 on C6 axial; C7 on C6 equatorial; P12 on C11 equatorial   0.47
4          C1-C2-C4-C5 -118°; C4-C5-C6-C7 116°; C5-C6-C7-N8 -104°; C6-C7-N8-H27 173°; C10-C11-P12-C13 175°                                                           6.86
5          C1-C2-C4-C5 4°; C4-C5-C6-C7 119°; C5-C6-C7-N8 -107°; C6-C7-N8-H27 174°; C10-C11-P12-C13 173°                                                              7.92